Calculated deprotonation enthalpies of CC(=O)Oc1cc(N(C)C)[nH]n1 (isolated molecules, 298.15 K, machine-learned potential, ±0.02 eV)

ion formed	atom	deprotonation enthalpy (eV)
CC(=O)Oc1cc(N(C)C)[n-]n1	N	14.845
[CH2-]C(=O)Oc1cc(N(C)C)[nH]n1	C	15.834